## Conformers, computed (isolated molecules, atoms numbered as in the SMILES, hydrogens last, machine-learned potential, ±0.004 eV)

### CC#C[SiH2]OCCCl

conformer	shape	energy above the lowest (eV)
1	C3-Si4-O5-C6 -55°; Si4-O5-C6-C7 103°; O5-C6-C7-Cl8 178°	0.000
2	C3-Si4-O5-C6 -57°; Si4-O5-C6-C7 177°; O5-C6-C7-Cl8 180°	0.007
3	C3-Si4-O5-C6 57°; Si4-O5-C6-C7 -178°; O5-C6-C7-Cl8 -180°	0.007
4	C3-Si4-O5-C6 -60°; Si4-O5-C6-C7 -169°; O5-C6-C7-Cl8 68°	0.034
5	C3-Si4-O5-C6 59°; Si4-O5-C6-C7 170°; O5-C6-C7-Cl8 -68°	0.034

17
CC#C[SiH2]OCCCl conformer 1, 0.000 eV
C 1.8733 -1.5184 2.2271
C 0.8361 -1.4316 1.2069
C -0.0287 -1.3646 0.3559
Si -1.3366 -1.2439 -0.9003
O -1.2154 0.1613 -1.7314
C -1.2067 1.4180 -1.0742
C 0.2159 1.9318 -1.0318
Cl 0.2431 3.5412 -0.2653
H 2.2464 -0.5269 2.4766
H 2.7077 -2.1208 1.8735
H 1.4786 -1.9738 3.1330
H -1.2058 -2.3146 -1.8937
H -2.6339 -1.3179 -0.2039
H -1.8374 2.1048 -1.6363
H -1.6030 1.3472 -0.0573
H 0.6178 2.0345 -2.0346
H 0.8487 1.2737 -0.4443

17
CC#C[SiH2]OCCCl conformer 2, 0.007 eV
C -2.8922 -0.9131 2.1243
C -2.0437 -0.9139 0.9398
C -1.3391 -0.9238 -0.0498
Si -0.2925 -0.9441 -1.5329
O 1.1897 -0.3330 -1.2020
C 1.3606 0.9679 -0.6680
C 2.8395 1.1580 -0.4263
Cl 3.1252 2.7845 0.2414
H -2.5995 -0.1149 2.8032
H -2.8101 -1.8610 2.6522
H -3.9335 -0.7622 1.8462
H -0.0684 -2.3180 -1.9939
H -0.9573 -0.1381 -2.5739
H 0.9996 1.7250 -1.3684
H 0.8120 1.0759 0.2703
H 3.3979 1.0769 -1.3532
H 3.2116 0.4339 0.2910

17
CC#C[SiH2]OCCCl conformer 3, 0.007 eV
C 2.1168 -2.6444 1.5269
C 1.7035 -1.6605 0.5346
C 1.3631 -0.8475 -0.3014
Si 0.8601 0.3662 -1.5537
O -0.6993 0.8137 -1.3353
C -1.1556 1.3765 -0.1183
C -2.6382 1.6212 -0.2718
Cl -3.2770 2.3448 1.2253
H 1.2503 -3.1557 1.9414
H 2.7687 -3.3881 1.0729
H 2.6562 -2.1658 2.3417
H 1.7461 1.5401 -1.4412
H 0.9283 -0.2180 -2.8970
H -0.6444 2.3197 0.0892
H -0.9741 0.6949 0.7158
H -3.1690 0.6905 -0.4439
H -2.8354 2.3122 -1.0851

17
CC#C[SiH2]OCCCl conformer 4, 0.034 eV
C -1.2792 0.2901 -3.5485
C -1.1023 0.6365 -2.1439
C -0.9572 0.9324 -0.9744
Si -0.7283 1.3528 0.7792
O 0.5993 0.6101 1.3796
C 0.7247 -0.7955 1.3901
C 1.9116 -1.1868 2.2302
Cl 1.6379 -0.8310 3.9545
H -0.5443 -0.4522 -3.8536
H -2.2725 -0.1197 -3.7199
H -1.1569 1.1705 -4.1764
H -0.5004 2.7919 0.9410
H -1.9310 0.9133 1.5108
H 0.8875 -1.1632 0.3719
H -0.1804 -1.2651 1.7865
H 2.7922 -0.6302 1.9240
H 2.0991 -2.2537 2.1487

### CC#C[SiH2]OCN

conformer	shape	energy above the lowest (eV)
1	C3-Si4-O5-C6 57°; Si4-O5-C6-N7 -179°; O5-C6-N7-H15 -59°	0.000
2	C3-Si4-O5-C6 180°; Si4-O5-C6-N7 -180°; O5-C6-N7-H15 -59°	0.047
3	C3-Si4-O5-C6 57°; Si4-O5-C6-N7 178°; O5-C6-N7-H15 -80°	0.183
4	C3-Si4-O5-C6 59°; Si4-O5-C6-N7 173°; O5-C6-N7-H15 -162°	0.187
5	C3-Si4-O5-C6 180°; Si4-O5-C6-N7 175°; O5-C6-N7-H15 77°	0.235

16
CC#C[SiH2]OCN conformer 1, 0.000 eV
C -1.0980 2.5014 -2.2071
C -0.5962 1.8806 -0.9875
C -0.1791 1.3677 0.0320
Si 0.4598 0.5888 1.5460
O 0.2135 -1.0259 1.5236
C 0.7117 -1.8645 0.4740
N 0.3531 -3.2297 0.6579
H -0.7826 1.9353 -3.0814
H -2.1854 2.5411 -2.1973
H -0.7178 3.5166 -2.3012
H -0.2491 1.1012 2.7241
H 1.9013 0.8954 1.6318
H 0.3058 -1.5156 -0.4760
H 1.7998 -1.7857 0.4471
H 0.7152 -3.5763 1.5350
H -0.6518 -3.3305 0.6790

16
CC#C[SiH2]OCN conformer 2, 0.047 eV
C -3.9204 0.5965 0.1817
C -2.4724 0.7281 0.0843
C -1.2650 0.8257 0.0032
Si 0.5268 1.0277 -0.1225
O 1.2064 -0.4568 -0.0255
C 2.6234 -0.6447 -0.0993
N 2.9916 -2.0165 -0.0004
H -4.1974 -0.4483 0.3080
H -4.2996 1.1575 1.0335
H -4.4003 0.9724 -0.7197
H 1.0144 1.8905 0.9724
H 0.8731 1.6690 -1.4068
H 2.9848 -0.2518 -1.0512
H 3.0974 -0.0942 0.7152
H 2.6684 -2.4057 0.8742
H 2.5687 -2.5493 -0.7470

16
CC#C[SiH2]OCN conformer 3, 0.183 eV
C 2.4366 2.5149 0.3784
C 1.2411 1.8439 -0.1168
C 0.2465 1.2872 -0.5378
Si -1.2430 0.4431 -1.1508
O -1.1450 -1.1667 -0.8968
C -0.9508 -1.7091 0.3954
N -0.9516 -3.1423 0.2878
H 3.1360 2.6981 -0.4348
H 2.1789 3.4696 0.8326
H 2.9352 1.9026 1.1273
H -1.3822 0.6265 -2.5990
H -2.4033 1.0140 -0.4379
H 0.0191 -1.3965 0.7872
H -1.7356 -1.3142 1.0531
H -1.8906 -3.5087 0.2309
H -0.4915 -3.5624 1.0813

16
CC#C[SiH2]OCN conformer 4, 0.187 eV
C 1.9594 2.7912 0.8744
C 1.3419 1.4752 0.9843
C 0.8249 0.3801 1.0813
Si 0.0552 -1.2630 1.2187
O -1.2231 -1.4065 0.2145
C -1.1109 -1.2507 -1.1861
N -2.3748 -1.6005 -1.7777
H 1.5385 3.4739 1.6099
H 3.0326 2.7251 1.0413
H 1.7923 3.2094 -0.1163
H -0.4612 -1.4701 2.5754
H 1.0849 -2.2664 0.8850
H -0.7936 -0.2213 -1.3867
H -0.3536 -1.9315 -1.5840
H -2.2666 -1.7913 -2.7631
H -3.0460 -0.8535 -1.6708

### CC#C[SiH2]OCOC

conformer	shape	energy above the lowest (eV)
1	C3-Si4-O5-C6 47°; Si4-O5-C6-O7 57°; O5-C6-O7-C8 68°	0.000
2	C3-Si4-O5-C6 85°; Si4-O5-C6-O7 -58°; O5-C6-O7-C8 -68°	0.008
3	C3-Si4-O5-C6 -161°; Si4-O5-C6-O7 -55°; O5-C6-O7-C8 -68°	0.032
4	C3-Si4-O5-C6 -59°; Si4-O5-C6-O7 -177°; O5-C6-O7-C8 -67°	0.074
5	C3-Si4-O5-C6 -61°; Si4-O5-C6-O7 -175°; O5-C6-O7-C8 -67°	0.074

18
CC#C[SiH2]OCOC conformer 1, 0.000 eV
C -3.3694 -1.2105 1.4890
C -2.1601 -1.2218 0.6755
C -1.1496 -1.2352 0.0019
Si 0.3729 -1.2310 -0.9874
O 0.6770 0.2758 -1.5664
C 0.6152 1.4157 -0.7442
O 1.4656 1.3307 0.3537
C 2.8346 1.3670 -0.0110
H -3.2350 -0.5748 2.3620
H -3.6065 -2.2162 1.8305
H -4.2144 -0.8349 0.9155
H 0.2226 -2.0794 -2.1758
H 1.4814 -1.7255 -0.1536
H -0.3880 1.5335 -0.3365
H 0.8812 2.2653 -1.3773
H 3.1133 0.4916 -0.5980
H 3.0534 2.2685 -0.5894
H 3.4060 1.3812 0.9114

18
CC#C[SiH2]OCOC conformer 2, 0.008 eV
C -0.4833 -3.1500 -1.2412
C -0.1676 -1.7293 -1.3193
C 0.0936 -0.5445 -1.3761
Si 0.4757 1.2264 -1.4875
O -0.1632 2.0859 -0.2424
C 0.5065 2.2153 0.9888
O 0.7733 0.9910 1.5889
C -0.4007 0.3282 2.0305
H -0.8670 -3.3999 -0.2536
H 0.4056 -3.7505 -1.4240
H -1.2371 -3.4169 -1.9793
H -0.1393 1.7664 -2.7061
H 1.9392 1.4056 -1.5052
H -0.1354 2.8310 1.6233
H 1.4756 2.6924 0.8438
H -1.0381 0.0527 1.1910
H -0.9612 0.9648 2.7201
H -0.0765 -0.5688 2.5482

18
CC#C[SiH2]OCOC conformer 3, 0.032 eV
C 4.3601 0.6772 0.3923
C 2.9127 0.5699 0.5207
C 1.7062 0.4792 0.6197
Si -0.0860 0.3264 0.8188
O -0.7373 0.2786 -0.6910
C -2.0984 0.5712 -0.8831
O -2.9317 -0.2271 -0.1037
C -2.9231 -1.5860 -0.5086
H 4.6460 0.7173 -0.6568
H 4.8495 -0.1808 0.8491
H 4.7218 1.5799 0.8806
H -0.6274 1.4896 1.5462
H -0.3790 -0.9066 1.5682
H -2.3008 0.4248 -1.9465
H -2.3126 1.5984 -0.5879
H -1.9398 -2.0356 -0.3688
H -3.2102 -1.6740 -1.5593
H -3.6497 -2.1025 0.1101

18
CC#C[SiH2]OCOC conformer 4, 0.074 eV
C 2.7381 -1.0864 2.3614
C 1.6125 -0.2662 1.9323
C 0.6690 0.4152 1.5836
Si -0.7367 1.4408 1.0585
O -1.3622 0.9013 -0.3511
C -0.6197 0.8101 -1.5492
O -1.4321 0.3935 -2.5839
C -1.8780 -0.9414 -2.4196
H 2.3860 -2.0167 2.8026
H 3.3331 -0.5577 3.1032
H 3.3801 -1.3280 1.5165
H -0.2544 2.8268 0.9103
H -1.8228 1.3641 2.0408
H 0.2078 0.1052 -1.3984
H -0.2379 1.7915 -1.8321
H -1.0262 -1.6196 -2.3150
H -2.5208 -1.0348 -1.5456
H -2.4359 -1.1978 -3.3143

### CC#C[SiH2]OCS

conformer	shape	energy above the lowest (eV)
1	C3-Si4-O5-C6 -55°; Si4-O5-C6-S7 175°; O5-C6-S7-H15 71°	0.000
2	C3-Si4-O5-C6 -56°; Si4-O5-C6-S7 -173°; O5-C6-S7-H15 -71°	0.002
3	C3-Si4-O5-C6 158°; Si4-O5-C6-S7 67°; O5-C6-S7-H15 -82°	0.011
4	C3-Si4-O5-C6 179°; Si4-O5-C6-S7 174°; O5-C6-S7-H15 71°	0.053
5	C3-Si4-O5-C6 -58°; Si4-O5-C6-S7 -175°; O5-C6-S7-H15 -180°	0.106

15
CC#C[SiH2]OCS conformer 1, 0.000 eV
C -0.0423 1.1013 3.1768
C 0.1584 1.0569 1.7342
C 0.3230 1.0275 0.5308
Si 0.5705 0.9729 -1.2670
O -0.3519 -0.2035 -1.9393
C -0.2863 -1.5409 -1.5035
S -1.5052 -2.5696 -2.3330
H 0.6412 0.4216 3.6814
H 0.1337 2.1072 3.5528
H -1.0615 0.8151 3.4285
H 0.1442 2.2271 -1.8943
H 2.0001 0.7134 -1.5228
H 0.7091 -1.9515 -1.6738
H -0.5235 -1.6177 -0.4408
H -0.9095 -2.5598 -3.5300

15
CC#C[SiH2]OCS conformer 2, 0.002 eV
C 2.3099 1.3536 -1.8993
C 1.2400 0.4700 -1.4541
C 0.3462 -0.2690 -1.0922
Si -0.9774 -1.3807 -0.5337
O -1.7454 -0.7570 0.7734
C -1.0428 -0.4032 1.9420
S -2.1598 0.0596 3.2727
H 3.0072 1.5495 -1.0874
H 1.9047 2.3032 -2.2426
H 2.8603 0.8981 -2.7203
H -0.3646 -2.6782 -0.1918
H -2.0018 -1.5347 -1.5706
H -0.3573 0.4183 1.7374
H -0.4736 -1.2505 2.3323
H -2.5456 1.2210 2.7343

15
CC#C[SiH2]OCS conformer 3, 0.011 eV
C 0.0768 -2.8202 -2.5802
C -0.0430 -1.6265 -1.7536
C -0.1386 -0.6380 -1.0557
Si -0.3025 0.8447 -0.0383
O 0.0528 0.4159 1.5068
C 0.4583 1.3450 2.4751
S -0.8139 2.5385 2.9753
H 1.0281 -2.8253 -3.1083
H 0.0211 -3.7146 -1.9628
H -0.7257 -2.8593 -3.3139
H 0.6569 1.8855 -0.4656
H -1.6686 1.3779 -0.1548
H 0.7032 0.7943 3.3791
H 1.3371 1.8977 2.1435
H -0.6420 3.3845 1.9533

15
CC#C[SiH2]OCS conformer 4, 0.053 eV
C 2.0361 -0.6273 3.1145
C 1.1076 -0.1452 2.1008
C 0.3383 0.2444 1.2464
Si -0.8252 0.8288 -0.0016
O -0.4780 0.0414 -1.3994
C -1.2309 0.2625 -2.5675
S -0.5277 -0.5935 -3.9840
H 2.6933 -1.3851 2.6926
H 1.4950 -1.0676 3.9496
H 2.6494 0.1880 3.4920
H -0.6935 2.2851 -0.1989
H -2.2120 0.5374 0.4119
H -1.2300 1.3189 -2.8467
H -2.2613 -0.0636 -2.4274
H -0.8610 -1.8243 -3.5822

### CC#C[SiH2]OCS(C)(=O)=O

conformer	shape	energy above the lowest (eV)
1	C3-Si4-O5-C6 -29°; Si4-O5-C6-S7 -80°; O5-C6-S7-C8 -62°	0.000
2	C3-Si4-O5-C6 -141°; Si4-O5-C6-S7 -75°; O5-C6-S7-C8 -61°	0.027
3	C3-Si4-O5-C6 -102°; Si4-O5-C6-S7 71°; O5-C6-S7-C8 56°	0.034
4	C3-Si4-O5-C6 56°; Si4-O5-C6-S7 167°; O5-C6-S7-C8 56°	0.081
5	C3-Si4-O5-C6 -57°; Si4-O5-C6-S7 -170°; O5-C6-S7-C8 -56°	0.081

### CC(=O)CCO[SiH2]C#N

conformer	shape	energy above the lowest (eV)
1	C1-C2-C4-C5 170°; C2-C4-C5-O6 -76°; C4-C5-O6-Si7 74°; C5-O6-Si7-C8 -80°	0.000
2	C1-C2-C4-C5 166°; C2-C4-C5-O6 -69°; C4-C5-O6-Si7 136°; C5-O6-Si7-C8 68°	0.070
3	C1-C2-C4-C5 -174°; C2-C4-C5-O6 -178°; C4-C5-O6-Si7 -103°; C5-O6-Si7-C8 58°	0.100
4	C1-C2-C4-C5 -178°; C2-C4-C5-O6 -178°; C4-C5-O6-Si7 -177°; C5-O6-Si7-C8 62°	0.114

18
CC(=O)CCO[SiH2]C#N conformer 1, 0.000 eV
C -0.2788 -2.2009 -0.9441
C -0.6023 -0.7636 -0.6683
O -0.4966 0.0997 -1.5153
C -1.0447 -0.4125 0.7378
C -1.1192 1.0806 0.9733
O 0.1689 1.6553 1.1491
Si 1.3392 1.9636 0.0743
C 2.2676 0.3888 -0.2872
N 2.8121 -0.6231 -0.4444
H -0.9779 -2.8692 -0.4436
H 0.7192 -2.3942 -0.5450
H -0.2683 -2.3830 -2.0141
H -0.3754 -0.8862 1.4590
H -2.0309 -0.8609 0.8901
H -1.6291 1.5617 0.1383
H -1.6690 1.2884 1.8883
H 2.3029 2.8340 0.7520
H 0.8822 2.5215 -1.2001

18
CC(=O)CCO[SiH2]C#N conformer 2, 0.070 eV
C -2.2429 -0.3832 -2.0198
C -1.4281 -0.3299 -0.7567
O -1.7804 0.3055 0.2124
C -0.1350 -1.1220 -0.7538
C 0.7606 -0.7540 0.4027
O 1.2461 0.5708 0.1939
Si 1.3063 1.6702 1.3849
C 2.5824 1.1359 2.6279
N 3.3646 0.7665 3.4005
H -2.3487 -1.4112 -2.3658
H -1.7190 0.1679 -2.8020
H -3.2183 0.0623 -1.8531
H 0.3886 -0.9682 -1.6989
H -0.3950 -2.1835 -0.7081
H 0.1982 -0.8150 1.3373
H 1.6135 -1.4290 0.4621
H 0.0510 1.7823 2.1341
H 1.7560 2.9344 0.8024

18
CC(=O)CCO[SiH2]C#N conformer 3, 0.100 eV
C -2.2755 0.9949 1.7324
C -1.6006 -0.1772 1.0735
O -2.1884 -1.2080 0.8261
C -0.1425 0.0001 0.7169
C 0.4031 -1.1764 -0.0622
O 1.7968 -0.9771 -0.3206
Si 2.3611 -0.5063 -1.7614
C 1.5666 1.1144 -2.2126
N 1.0260 2.1134 -2.4477
H -3.2580 0.7044 2.0905
H -1.6696 1.3766 2.5531
H -2.3765 1.8006 1.0042
H -0.0271 0.9277 0.1512
H 0.4294 0.1316 1.6387
H -0.1532 -1.3051 -0.9940
H 0.3016 -2.0966 0.5062
H 3.8022 -0.2900 -1.6449
H 2.0047 -1.4271 -2.8495

18
CC(=O)CCO[SiH2]C#N conformer 4, 0.114 eV
C 2.8218 -1.1092 1.4751
C 1.7646 -0.1206 1.0613
O 1.9000 1.0732 1.2214
C 0.5140 -0.6903 0.4310
C -0.4548 0.3882 0.0079
O -1.6152 -0.2492 -0.5300
Si -2.8581 0.5731 -1.1649
C -2.2632 1.5354 -2.6364
N -1.8676 2.1364 -3.5459
H 3.6371 -0.5907 1.9687
H 3.1973 -1.6354 0.5971
H 2.3962 -1.8588 2.1419
H 0.0353 -1.3642 1.1456
H 0.7924 -1.3058 -0.4269
H 0.0007 1.0359 -0.7428
H -0.7309 1.0080 0.8615
H -3.8527 -0.3947 -1.6257
H -3.4169 1.5687 -0.2390